Relaxed molecules, computed positions (Å). Atoms in the order of the SMILES, hydrogens last

atom x y z
O1 -1.01 -1.94 -2.04
C2 -0.34 -1.07 -2.54
O3 -0.56 -0.61 -3.78
C4 0.82 -0.36 -1.90
C5 1.16 -0.87 -0.53
C6 2.32 -1.42 -0.16
C7 2.30 -1.86 1.28
C8 1.07 -1.11 1.83
C9 0.17 -0.84 0.61
C10 -0.63 0.43 0.69
C11 -2.02 0.41 0.59
C12 -2.77 1.58 0.64
C13 -2.11 2.80 0.78
Cl14 -3.02 4.27 0.83
C15 -0.72 2.85 0.87
C16 0.00 1.67 0.83
H17 -1.32 -1.11 -4.12
H18 1.68 -0.43 -2.57
H19 0.55 0.70 -1.86
H20 3.16 -1.59 -0.83
H21 3.21 -1.61 1.81
H22 2.17 -2.94 1.34
H23 0.55 -1.67 2.62
H24 1.39 -0.16 2.26
H25 -0.53 -1.67 0.47
H26 -2.53 -0.54 0.47
H27 -3.85 1.56 0.57
H28 -0.23 3.81 0.97
H29 1.08 1.71 0.89

Bonds of each atom but hydrogen, with their lengths:
O1: C2 1.21
C2: O1 1.21, O3 1.34, C4 1.50
O3: C2 1.34, H17 0.97
C4: C2 1.50, C5 1.50, H18 1.09, H19 1.09
C5: C4 1.50, C6 1.34, C9 1.51
C6: C5 1.34, C7 1.51, H20 1.09
C7: C6 1.51, C8 1.54, H21 1.08, H22 1.09
C8: C7 1.54, C9 1.54, H23 1.10, H24 1.09
C9: C5 1.51, C8 1.54, C10 1.50, H25 1.09
C10: C9 1.50, C11 1.39, C16 1.40
C11: C10 1.39, C12 1.39, H26 1.08
C12: C11 1.39, C13 1.39, H27 1.08
C13: C12 1.39, Cl14 1.73, C15 1.39
Cl14: C13 1.73
C15: C13 1.39, C16 1.38, H28 1.08
C16: C10 1.40, C15 1.38, H29 1.08

Double bonds: O1=C2, C5=C6
Aromatic bonds: C10:C11, C10:C16, C11:C12, C12:C13, C13:C15, C15:C16

SMILES: O=C(O)CC1=CCC[C@H]1c1ccc(Cl)cc1


atom x y z
C1 -4.45 4.21 -3.41
C2 -4.25 3.55 -2.42
C3 -3.96 2.74 -1.23
C4 -2.57 2.13 -1.30
C5 -2.23 1.31 -0.08
O6 -3.02 1.18 0.84
C7 -0.86 0.68 -0.05
C8 -0.63 -0.23 1.15
O9 -0.74 0.52 2.35
C10 0.74 -0.85 1.09
C11 0.93 -2.09 0.51
C12 2.20 -2.65 0.39
C13 3.30 -1.95 0.86
O14 4.59 -2.39 0.80
C15 4.79 -3.66 0.20
C16 3.12 -0.70 1.46
C17 1.86 -0.16 1.57
H18 -4.64 4.79 -4.27
H19 -4.71 1.95 -1.14
H20 -4.05 3.36 -0.34
H21 -1.81 2.91 -1.41
H22 -2.47 1.50 -2.18
H23 -0.11 1.48 -0.05
H24 -0.71 0.12 -0.98
H25 -1.38 -1.02 1.14
H26 -1.65 0.84 2.38
H27 0.07 -2.65 0.15
H28 2.31 -3.62 -0.06
H29 4.46 -3.66 -0.84
H30 5.86 -3.83 0.24
H31 4.28 -4.45 0.75
H32 3.99 -0.18 1.83
H33 1.72 0.81 2.05

Bonds of each atom but hydrogen, with their lengths:
C1: C2 1.21, H18 1.05
C2: C1 1.21, C3 1.47
C3: C2 1.47, C4 1.52, H19 1.09, H20 1.09
C4: C3 1.52, C5 1.51, H21 1.09, H22 1.09
C5: C4 1.51, O6 1.22, C7 1.51
O6: C5 1.22
C7: C5 1.51, C8 1.52, H23 1.10, H24 1.10
C8: C7 1.52, O9 1.42, C10 1.50, H25 1.09
O9: C8 1.42, H26 0.97
C10: C8 1.50, C11 1.38, C17 1.40
C11: C10 1.38, C12 1.39, H27 1.09
C12: C11 1.39, C13 1.39, H28 1.07
C13: C12 1.39, O14 1.36, C16 1.40
O14: C13 1.36, C15 1.42
C15: O14 1.42, H29 1.09, H30 1.08, H31 1.09
C16: C13 1.40, C17 1.38, H32 1.08
C17: C10 1.40, C16 1.38, H33 1.09

Double bond: C5=O6
Triple bond: C1#C2
Aromatic bonds: C10:C11, C10:C17, C11:C12, C12:C13, C13:C16, C16:C17

C8 [C@H]: H25, O9, C10 anticlockwise seen from C7

SMILES: C#CCCC(=O)C[C@H](O)c1ccc(OC)cc1